Acidities, computed (isolated molecules, 298.15 K, ±1.9 kJ/mol)

NCCP(=O)(O)O:

ion formed       atom  deprotonation enthalpy (kJ/mol)
NCCP(=O)([O-])O  O     1392

O=P(O)(O)CB(O)O:

ion formed          atom  deprotonation enthalpy (kJ/mol)
O=P([O-])(O)CB(O)O  O     1355

O=P(O)(O)CBr:

ion formed       atom  deprotonation enthalpy (kJ/mol)
O=P([O-])(O)CBr  O     1351

O=P(O)(O)CC(F)(F)F:

ion formed             atom  deprotonation enthalpy (kJ/mol)
O=P([O-])(O)CC(F)(F)F  O     1344

O=P(O)(O)CC(F)F:

ion formed          atom  deprotonation enthalpy (kJ/mol)
O=P([O-])(O)CC(F)F  O     1351

O=P(O)(O)CCCO:

ion formed        atom  deprotonation enthalpy (kJ/mol)
O=P([O-])(O)CCCO  O     1365